## Heats of reaction (computed, gas phase, 298.15 K, ±2 kJ/mol)

| reaction | heat of reaction (kJ/mol) | ΔG (kJ/mol) |
| --- | --- | --- |
| C#CC=CCN(C)C + water, O → C#CC(O)CCN(C)C | -36.8 | 13.7 |
| C#CC=CCN(C)C + methane, C → C#CC=CC + trimethylamine, CN(C)C | 13.3 | 6.9 |